Computed conformers (isolated molecules, atoms numbered as in the SMILES, hydrogens last, ±0.004 eV)

**C[Si](C)(C)CC(=O)/C=C(\O)[SiH3]**

conformer: shape, relative energy (eV)
1: C1-Si2-C5-C6 61°; Si2-C5-C6-O7 -87°; C5-C6-C8-C9 -178°; C8-C9-O10-H24 0°; hydrogen bond O10-H···O7 1.67 Å, 0.000
2: C1-Si2-C5-C6 -177°; Si2-C5-C6-O7 88°; C5-C6-C8-C9 176°; C8-C9-O10-H24 0°; hydrogen bond O10-H···O7 1.66 Å, 0.001
3: C1-Si2-C5-C6 66°; Si2-C5-C6-O7 -84°; C5-C6-C8-C9 -178°; C8-C9-O10-H24 0°; hydrogen bond O10-H···O7 1.67 Å, 0.001

**Cc1ccc(/C(O)=C/C(=O)CC#N)cc1**

1: C4-C5-C6-O7 -7°; C5-C6-O7-H21 180°; C6-C8-C9-O10 0°; C8-C9-C11-C12 3°; hydrogen bond O7-H···O10 1.62 Å, 0.000
2: C4-C5-C6-O7 -1°; C5-C6-O7-H21 -180°; C6-C8-C9-O10 0°; C8-C9-C11-C12 0°; hydrogen bond O7-H···O10 1.62 Å, 0.001
3: C4-C5-C6-O7 174°; C5-C6-O7-H21 180°; C6-C8-C9-O10 0°; C8-C9-C11-C12 178°; hydrogen bond O7-H···O10 1.64 Å, 0.086

**Cc1ccc(/C(O)=C/C(=O)CC(F)F)cc1**

1: C4-C5-C6-O7 164°; C5-C6-O7-H22 179°; C6-C8-C9-O10 1°; C8-C9-C11-C12 -137°; C9-C11-C12-F13 70°; hydrogen bond O7-H···O10 1.62 Å, 0.000
2: C4-C5-C6-O7 -9°; C5-C6-O7-H22 179°; C6-C8-C9-O10 1°; C8-C9-C11-C12 -126°; C9-C11-C12-F13 -175°; hydrogen bond O7-H···O10 1.61 Å, 0.001
3: C4-C5-C6-O7 -163°; C5-C6-O7-H22 -179°; C6-C8-C9-O10 -1°; C8-C9-C11-C12 -62°; C9-C11-C12-F13 -48°; hydrogen bond O7-H···O10 1.63 Å, 0.074
4: C4-C5-C6-O7 16°; C5-C6-O7-H22 -179°; C6-C8-C9-O10 1°; C8-C9-C11-C12 70°; C9-C11-C12-F13 50°; hydrogen bond O7-H···O10 1.62 Å, 0.081
5: C4-C5-C6-O7 164°; C5-C6-O7-H22 179°; C6-C8-C9-O10 1°; C8-C9-C11-C12 -172°; C9-C11-C12-F13 57°; hydrogen bond O7-H···O10 1.63 Å, 0.172

**Cc1ccc(/C(O)=C\C(=O)CC(F)F)cc1**

1: C4-C5-C6-O7 130°; C5-C6-O7-H22 -9°; C6-C8-C9-O10 -1°; C8-C9-C11-C12 -159°; C9-C11-C12-F13 72°, 0.000
2: C4-C5-C6-O7 -136°; C5-C6-O7-H22 -175°; C6-C8-C9-O10 -156°; C8-C9-C11-C12 -150°; C9-C11-C12-F13 -172°, 0.004
3: C4-C5-C6-O7 -128°; C5-C6-O7-H22 12°; C6-C8-C9-O10 -158°; C8-C9-C11-C12 -146°; C9-C11-C12-F13 71°, 0.012
4: C4-C5-C6-O7 128°; C5-C6-O7-H22 -9°; C6-C8-C9-O10 3°; C8-C9-C11-C12 138°; C9-C11-C12-F13 173°, 0.019

**Cc1ccc(/C(O)=C/C(=O)C[C@H]2CO2)cc1**

1: C4-C5-C6-O7 168°; C5-C6-O7-H22 180°; C6-C8-C9-O10 1°; C8-C9-C11-C12 56°; C9-C11-C12-C13 -150°; hydrogen bond O7-H···O10 1.63 Å, 0.000
2: C4-C5-C6-O7 -13°; C5-C6-O7-H22 180°; C6-C8-C9-O10 1°; C8-C9-C11-C12 58°; C9-C11-C12-C13 -150°; hydrogen bond O7-H···O10 1.63 Å, 0.000
3: C4-C5-C6-O7 167°; C5-C6-O7-H22 179°; C6-C8-C9-O10 0°; C8-C9-C11-C12 -169°; C9-C11-C12-C13 94°; hydrogen bond O7-H···O10 1.63 Å, 0.030
4: C4-C5-C6-O7 166°; C5-C6-O7-H22 180°; C6-C8-C9-O10 0°; C8-C9-C11-C12 120°; C9-C11-C12-C13 -152°; hydrogen bond O7-H···O10 1.60 Å, 0.033
5: C4-C5-C6-O7 -167°; C5-C6-O7-H22 -180°; C6-C8-C9-O10 0°; C8-C9-C11-C12 -98°; C9-C11-C12-C13 -27°; hydrogen bond O7-H···O10 1.61 Å, 0.044

**Cc1ccc(/C(O)=C\C(=O)C[C@H]2CO2)cc1**

1: C4-C5-C6-O7 -122°; C5-C6-O7-H22 11°; C6-C8-C9-O10 -172°; C8-C9-C11-C12 -116°; C9-C11-C12-C13 -35°, 0.000
2: C4-C5-C6-O7 -48°; C5-C6-O7-H22 -9°; C6-C8-C9-O10 4°; C8-C9-C11-C12 -179°; C9-C11-C12-C13 96°, 0.007
3: C4-C5-C6-O7 47°; C5-C6-O7-H22 10°; C6-C8-C9-O10 -4°; C8-C9-C11-C12 178°; C9-C11-C12-C13 96°, 0.008
4: C4-C5-C6-O7 -117°; C5-C6-O7-H22 -176°; C6-C8-C9-O10 -175°; C8-C9-C11-C12 163°; C9-C11-C12-C13 97°, 0.040
5: C4-C5-C6-O7 -119°; C5-C6-O7-H22 10°; C6-C8-C9-O10 -166°; C8-C9-C11-C12 144°; C9-C11-C12-C13 -155°, 0.055